Electron affinities of radicals (calculated, gas phase, 298.15 K, ±0.4 kcal/mol)

radical: anion, electron affinity (kcal/mol)
- [S]C1COO1: [S-]C1COO1, 63.7